Computed enthalpies of isomers (isolated molecules, 298.15 K)

**C14H20N6O2 (±0.9 kcal/mol)**

isomer	relative enthalpy (kcal/mol)
C[C@H]([C@H]1CCCNC1)[C@H](C(=O)c1cnc[nH]1)n1nncc1O	0.0
O=C(Nc1cncnn1)[C@]12CNCCC[C@H]1N[C@H]1CCO[C@H]12	3.9
NNc1cc(/C=N/O)nnc1/C=N/[C@H]1C[C@@H]2CCCC[C@@H]2O1	54.2
CC[C@H]1Nc2onnc2[C@H]([C@@H](C)c2ccnnn2)C[C@H]1OC	63.6
CN(C)c1cc(/N=N/c2nnno2)c(CO)c(C(C)(C)C)c1	70.8

**C8H8N6OS (±0.7 kcal/mol)**

isomer	relative enthalpy (kcal/mol)
NC(=O)N(Cc1ccccn1)c1nnsn1	0.0
NCc1nnsc1C(=O)Nc1ccnnc1	34.0
C(=N\c1nnno1)/[C@H]1CCc2nnsc2C1	71.4
CCOc1nnncc1Sc1cncnn1	79.7

**C16H29O2PS (±0.3 kcal/mol)**

isomer	relative enthalpy (kcal/mol)
C[C@H]1CC[C@H]2[C@@H]1O[C@@H]1CSC[C@H](C[C@@H](O)CP(C)C)[C@H]21	0.0
C[C@H]1CC[C@H]2[C@@H]1O[C@H]1CSC[C@H](C[C@H](O)CP(C)C)[C@H]21	0.4
C[C@H]1CC[C@H]2[C@H]1O[C@@H]1CSC[C@@H](C[C@@H](O)CP(C)C)[C@H]21	10.9
C[C@H]1CC[C@H]2[C@H]1O[C@H]1CSC[C@H](C[C@H](O)CP(C)C)[C@H]21	11.3

**C5H8N2O2Si (±0.5 kcal/mol)**

isomer	relative enthalpy (kcal/mol)
CC(=O)Oc1cc([SiH3])[nH]n1	0.0
COC(=O)c1cc([SiH3])[nH]n1	0.6
CC(=O)Nc1cc([SiH3])on1	14.1
N#CC/C=N\OC(=O)C[SiH3]	33.0

**C7H14N2O2 (±0.2 kcal/mol)**

isomer	relative enthalpy (kcal/mol)
CC(=O)N/C=C\OCN(C)C	0.0
CC(=O)N/C=C/OCN(C)C	4.9

**C5H10O4 (±0.19 kcal/mol)**

isomer	relative enthalpy (kcal/mol)
O=CC[C@H](O)[C@@H](O)CO	0.0
O=CC[C@H](O)[C@H](O)CO	2.8

**C17H30N2OSi (±0.9 kcal/mol)**

isomer	relative enthalpy (kcal/mol)
CCO[C@@H]1CC[C@@H]([C@H](C[Si](C)(C)C)c2ncccn2)CC1	0.0
C#C[C@H]1[C@H](CO)N[C@@H]2[C@@H]3CCCC[C@H]3CN[C@]12[Si](C)(C)C	40.6

**C8H10FNO2 (±0.2 kcal/mol)**

isomer	relative enthalpy (kcal/mol)
C=C/C=C(/CF)C(=O)NC(C)=O	0.0
C=C/C=C(\CF)C(=O)NC(C)=O	0.9